## Bond dissociation enthalpies (calculated, gas phase, 298.15 K, from a machine-learned potential, ±0.02 eV)

### CC(C)CC(C)(C)S(C)(=O)=O

bond	radicals formed	bond dissociation enthalpy (eV)
C-S	C[C](C)CC(C)C + C[S](=O)=O	2.934
C-S	CC(C)CC(C)(C)[S](=O)=O + [CH3]	2.970
C-C	C[C](CC(C)C)S(C)(=O)=O + [CH3]	3.625
C-C	C[CH]C + [CH2]C(C)(C)S(C)(=O)=O	3.634
C-C	[CH2]C(C)C + C[C](C)S(C)(=O)=O	3.641
C-C	[CH3] + C[CH]CC(C)(C)S(C)(=O)=O	3.735
C-H	C[C](C)CC(C)(C)S(C)(=O)=O + [H]	4.107
C-H	CC(C)[CH]C(C)(C)S(C)(=O)=O + [H]	4.166
C-H	[CH2]C(C)(CC(C)C)S(C)(=O)=O + [H]	4.311
C-H	[CH2]C(C)CC(C)(C)S(C)(=O)=O + [H]	4.389
C-H	[CH2]S(=O)(=O)C(C)(C)CC(C)C + [H]	4.523

### CC(C)(CC=O)[N+](=O)[O-]

bond	radicals formed	bond dissociation enthalpy (eV)
C-N	C[C](C)CC=O + O=[N+][O-]	2.615
C-C	C[C](C)[N+](=O)[O-] + [CH2]C=O	3.273
C-C	[CH2]C(C)(C)[N+](=O)[O-] + [CH]=O	3.617
C-C	[CH3] + C[C](CC=O)[N+](=O)[O-]	3.674
C-H	CC(C)(C[C]=O)[N+](=O)[O-] + [H]	3.898
C-H	CC(C)([CH]C=O)[N+](=O)[O-] + [H]	4.038
C-H	[CH2]C(C)(CC=O)[N+](=O)[O-] + [H]	4.466